Heats of reaction (computed, gas phase, 298.15 K, ±0.9 kcal/mol):

| reaction | type | ΔH (kcal/mol) |
| --- | --- | --- |
| O=[N+]([O-])c1ccccc1Cc1nccc(C2CC2)n1 + O → c1ccc(Cc2nccc(C3CC3)n2)cc1 + O[N+](=O)[O-] | reverse of the nitration of the aromatic ring with nitric acid | 29.9 |
| Cc1ccccc1 + Cc1nccc(C2CC2)n1 → c1ccc(Cc2nccc(C3CC3)n2)cc1 + C | reverse of the exchange of groups with methane | -2.8 |
| ClC1(c2ccnc(Cc3ccccc3)n2)CC1 + Cl → c1ccc(Cc2nccc(C3CC3)n2)cc1 + ClCl | reverse of the chlorination of a saturated carbon | 27.9 |
| Clc1ccccc1Cc1nccc(C2CC2)n1 + Cl → c1ccc(Cc2nccc(C3CC3)n2)cc1 + ClCl | reverse of the chlorination of the aromatic ring | 30.0 |
| O=[N+]([O-])c1ccnc(Cc2ccccc2)n1 + O → c1ccc(Cc2ncccn2)cc1 + O[N+](=O)[O-] | reverse of the nitration of the aromatic ring with nitric acid | 27.2 |
| Clc1cnc(Cc2ccccc2)nc1 + Cl → c1ccc(Cc2ncccn2)cc1 + ClCl | reverse of the chlorination of the aromatic ring | 27.5 |
| O=[N+]([O-])c1cccc(Cc2ncccn2)c1 + O → c1ccc(Cc2ncccn2)cc1 + O[N+](=O)[O-] | reverse of the nitration of the aromatic ring with nitric acid | 31.0 |
| Clc1cccc(Cc2ncccn2)c1 + Cl → c1ccc(Cc2ncccn2)cc1 + ClCl | reverse of the chlorination of the aromatic ring | 29.7 |
| O=[N+]([O-])c1ccc(-c2ccnc(Oc3ccccc3)n2)o1 + O → c1ccc(Oc2nccc(-c3ccco3)n2)cc1 + O[N+](=O)[O-] | reverse of the nitration of the aromatic ring with nitric acid | 24.9 |
| Clc1cc(-c2ccco2)nc(Oc2ccccc2)n1 + Cl → c1ccc(Oc2nccc(-c3ccco3)n2)cc1 + ClCl | reverse of the chlorination of the aromatic ring | 30.8 |
| O=[N+]([O-])c1ccoc1-c1ccnc(Oc2ccccc2)n1 + O → c1ccc(Oc2nccc(-c3ccco3)n2)cc1 + O[N+](=O)[O-] | reverse of the nitration of the aromatic ring with nitric acid | 21.7 |
| Clc1cnc(Oc2ccccc2)nc1-c1ccco1 + Cl → c1ccc(Oc2nccc(-c3ccco3)n2)cc1 + ClCl | reverse of the chlorination of the aromatic ring | 23.7 |
| Clc1ccccc1Oc1ncccn1 + Cl → c1ccc(Oc2ncccn2)cc1 + ClCl | reverse of the chlorination of the aromatic ring | 28.7 |
| O=[N+]([O-])c1ccc(Oc2ncccn2)cc1 + O → c1ccc(Oc2ncccn2)cc1 + O[N+](=O)[O-] | reverse of the nitration of the aromatic ring with nitric acid | 30.6 |
| Clc1cccc(Oc2ncccn2)c1 + Cl → c1ccc(Oc2ncccn2)cc1 + ClCl | reverse of the chlorination of the aromatic ring | 29.1 |
| O=[N+]([O-])c1ccccc1Oc1ncccn1 + O → c1ccc(Oc2ncccn2)cc1 + O[N+](=O)[O-] | reverse of the nitration of the aromatic ring with nitric acid | 26.9 |